Calculated bond strengths (isolated molecules, 298.15 K, some bonds left out, machine-learned potential, ±2 kJ/mol)

CC(=O)OCCCC1CC1:

bond: radicals formed, bond dissociation enthalpy (kJ/mol)
- C-C: [CH3] + O=[C]OCCCC1CC1, 392
- C-O: C[C]=O + [O]CCCC1CC1, 419
- C-O: CC([O])=O + [CH2]CCC1CC1, 374
- C-C: [CH2]OC(C)=O + [CH2]CC1CC1, 375
- C-C: [CH2]COC(C)=O + [CH2]C1CC1, 367
- C-C: [CH2]CCOC(C)=O + [CH]1CC1, 413
- C-H: [CH2]C(=O)OCCCC1CC1 + [H], 413
- C-H: CC(=O)O[CH]CCC1CC1 + [H], 410
- C-H: CC(=O)OC[CH]CC1CC1 + [H], 419
- C-H: CC(=O)OCC[CH]C1CC1 + [H], 407
- C-H: CC(=O)OCCC[C]1CC1 + [H], 444
- C-H: CC(=O)OCCCC1[CH]C1 + [H], 455

N=C(N)CCc1ccccc1:

- C-N: N=[C]CCc1ccccc1 + [NH2], 408
- C-C: N=[C]N + [CH2]Cc1ccccc1, 380
- C-C: [CH2]C(=N)N + [CH2]c1ccccc1, 299
- C-C: [CH2]CC(=N)N + [c]1ccccc1, 433
- N-H: [N]=C(N)CCc1ccccc1 + [H], 401
- N-H: [NH]C(=N)CCc1ccccc1 + [H], 422
- C-H: N=C(N)[CH]Cc1ccccc1 + [H], 392
- C-H: N=C(N)C[CH]c1ccccc1 + [H], 371
- C-H: N=C(N)CCc1[c]cccc1 + [H], 470
- C-H: N=C(N)CCc1c[c]ccc1 + [H], 471
- C-H: N=C(N)CCc1cc[c]cc1 + [H], 473

CC(=O)OC(O)C(=O)OCCO:

- C-C: [CH3] + O=[C]OC(O)C(=O)OCCO, 408
- C-O: C[C]=O + [O]C(O)C(=O)OCCO, 421
- C-O: CC([O])=O + O=C([CH]O)OCCO, 326
- C-O: CC(=O)O[CH]C(=O)OCCO + [OH], 394
- C-C: CC(=O)O[CH]O + O=[C]OCCO, 376
- C-O: CC(=O)OC(O)[C]=O + [O]CCO, 428
- C-O: CC(=O)OC(O)C([O])=O + [CH2]CO, 393
- C-O: [CH2]COC(=O)C(O)OC(C)=O + [OH], 406
- C-H: [CH2]C(=O)OC(O)C(=O)OCCO + [H], 414
- O-H: CC(=O)OC([O])C(=O)OCCO + [H], 462
- C-H: CC(=O)OC(O)C(=O)O[CH]CO + [H], 425
- C-H: CC(=O)OC(O)C(=O)OC[CH]O + [H], 406
- O-H: CC(=O)OC(O)C(=O)OCC[O] + [H], 452

NC(=O)N1CCNCC1:

- C-N: [NH2] + O=[C]N1CCNCC1, 394
- C-N: N[C]=O + C1CNCC[N]1, 370
- N-H: [NH]C(=O)N1CCNCC1 + [H], 447
- C-H: NC(=O)N1[CH]CNCC1 + [H], 388
- C-H: NC(=O)N1C[CH]NCC1 + [H], 388
- N-H: NC(=O)N1CC[N]CC1 + [H], 396

CC(CS(C)(=O)=O)C(=O)O:

- C-C: [CH3] + CS(=O)(=O)C[CH]C(=O)O, 346
- C-C: C[CH]C(=O)O + [CH2]S(C)(=O)=O, 355
- C-S: [CH2]C(C)C(=O)O + C[S](=O)=O, 303
- C-S: CC(C[S](=O)=O)C(=O)O + [CH3], 301
- C-C: C[CH]CS(C)(=O)=O + O=[C]O, 373
- C-O: CC([C]=O)CS(C)(=O)=O + [OH], 462
- C-H: [CH2]C(CS(C)(=O)=O)C(=O)O + [H], 429
- C-H: C[C](CS(C)(=O)=O)C(=O)O + [H], 371
- C-H: CC([CH]S(C)(=O)=O)C(=O)O + [H], 422
- C-H: [CH2]S(=O)(=O)CC(C)C(=O)O + [H], 437
- O-H: CC(CS(C)(=O)=O)C([O])=O + [H], 464

CN(C)CC=Cc1cccc(N)c1:

- C-N: [CH3] + C[N]CC=Cc1cccc(N)c1, 333
- C-N: C[N]C + [CH2]C=Cc1cccc(N)c1, 255
- C-C: [CH2]N(C)C + [CH]=Cc1cccc(N)c1, 390
- C-C: [CH]=CCN(C)C + Nc1c[c]ccc1, 489
- C-N: CN(C)CC=Cc1c[c]ccc1 + [NH2], 435
- C-H: [CH2]N(C)CC=Cc1cccc(N)c1 + [H], 389
- C-H: CN(C)[CH]C=Cc1cccc(N)c1 + [H], 312
- C-H: CN(C)C[C]=Cc1cccc(N)c1 + [H], 456
- C-H: CN(C)CC=[C]c1cccc(N)c1 + [H], 436
- C-H: CN(C)CC=Cc1[c]ccc(N)c1 + [H], 474
- C-H: CN(C)CC=Cc1c[c]cc(N)c1 + [H], 470
- C-H: CN(C)CC=Cc1cc[c]c(N)c1 + [H], 475
- N-H: CN(C)CC=Cc1cccc([NH])c1 + [H], 380
- C-H: CN(C)CC=Cc1[c]c(N)ccc1 + [H], 472